Calculated vibrations of C#C/C=C/C(=O)OCCCl, C7H7ClO2 (isolated molecules, harmonic)

Harmonic vibrations (cm^-1): 37, 55, 93, 114, 131, 141, 242, 246, 317, 337, 410, 475, 526, 652, 655, 730, 734, 789, 810, 883, 937, 993, 1021, 1050, 1076, 1092, 1199, 1244, 1290, 1309, 1330, 1338, 1418, 1497, 1503, 1673, 1780, 2162, 3094, 3105, 3156, 3177, 3180, 3221, 3461
Zero-point energy: 78.2 kcal/mol
Entropy at 298.15 K (vibrations below 60 cm^-1 counted as 60): 435.4 J/(mol K)
Rotational constants (GHz): 5.796, 0.335, 0.329